Computed bond lengths and angles (isolated molecules, atoms numbered as in the SMILES, hydrogens last)

C[S@@](=O)[C@H]1O[C@@H]1CCl

bond	length (Å)
C1-S2	1.794
S2=O3	1.480
S2-C4	1.799
C4-O5	1.416
O5-C6	1.434
C6-C7	1.491
C7-Cl8	1.782
C6-C4	1.461

angle	value (degrees)
C1-S2-O3	107.4
C1-S2-C4	94.4
O3-S2-C4	105.6
S2-C4-O5	115.4
S2-C4-C6	118.9
O5-C4-C6	59.8
C4-O5-C6	61.7
O5-C6-C7	116.0
O5-C6-C4	58.6
C7-C6-C4	120.0
C6-C7-Cl8	110.5

C[S@@](=O)[C@@H]1O[C@@H]1N

bond	length (Å)
C1-S2	1.794
S2=O3	1.485
S2-C4	1.809
C4-O5	1.412
O5-C6	1.473
C6-N7	1.393
C6-C4	1.459

angle	value (degrees)
C1-S2-O3	106.1
C1-S2-C4	94.0
O3-S2-C4	109.0
S2-C4-O5	117.6
S2-C4-C6	122.1
O5-C4-C6	61.7
C4-O5-C6	60.7
O5-C6-N7	121.4
O5-C6-C4	57.6
N7-C6-C4	123.4

C[S@@](=O)[C@@H]1O[C@H]1N

bond	length (Å)
C1-S2	1.795
S2=O3	1.480
S2-C4	1.808
C4-O5	1.420
O5-C6	1.460
C6-N7	1.401
C6-C4	1.452

angle	value (degrees)
C1-S2-O3	106.9
C1-S2-C4	94.3
O3-S2-C4	106.9
S2-C4-O5	116.5
S2-C4-C6	118.2
O5-C4-C6	61.1
C4-O5-C6	60.5
O5-C6-N7	119.9
O5-C6-C4	58.4
N7-C6-C4	121.9

C[S@@](=O)[C@H]1O[C@@H]1N

bond	length (Å)
C1-S2	1.795
S2=O3	1.480
S2-C4	1.801
C4-O5	1.422
O5-C6	1.462
C6-N7	1.400
C6-C4	1.452

angle	value (degrees)
C1-S2-O3	107.3
C1-S2-C4	94.1
O3-S2-C4	106.2
S2-C4-O5	114.8
S2-C4-C6	120.1
O5-C4-C6	61.2
C4-O5-C6	60.4
O5-C6-N7	119.9
O5-C6-C4	58.4
N7-C6-C4	121.7

C[S@@](=O)[C@H]1O[C@@H]1OC(F)(F)F

bond	length (Å)
C1-S2	1.794
S2=O3	1.478
S2-C4	1.803
C4-O5	1.431
O5-C6	1.409
C6-O7	1.390
O7-C8	1.356
C8-F9	1.329
C8-F10	1.314
C8-F11	1.334
C6-C4	1.448

angle	value (degrees)
C1-S2-O3	107.7
C1-S2-C4	94.1
O3-S2-C4	105.5
S2-C4-O5	115.5
S2-C4-C6	119.7
O5-C4-C6	58.6
C4-O5-C6	61.3
O5-C6-O7	115.9
O5-C6-C4	60.1
O7-C6-C4	116.3
C6-O7-C8	114.8
O7-C8-F9	112.1
O7-C8-F10	107.8
O7-C8-F11	111.7

C[S@@](=O)[C@H]1O[C@@H]1[SiH3]

bond	length (Å)
C1-S2	1.795
S2=O3	1.481
S2-C4	1.799
C4-O5	1.408
O5-C6	1.462
C6-Si7	1.873
C6-C4	1.467

angle	value (degrees)
C1-S2-O3	107.1
C1-S2-C4	94.4
O3-S2-C4	106.2
S2-C4-O5	114.1
S2-C4-C6	118.1
O5-C4-C6	61.1
C4-O5-C6	61.5
O5-C6-Si7	114.4
O5-C6-C4	57.4
Si7-C6-C4	120.7